## Conformers (computed, gas phase, atoms numbered as in the SMILES, hydrogens last, ±0.4 kJ/mol)

### CO[C@@]12CCCCC[C@@]13CCSC[C@@H]3CC2

conformer,shape,ΔE (kJ/mol)
1,C1-O2-C3-C4 55°; C8 on C9 axial; C3 on C9 equatorial; C15 on C14 equatorial,0.0
2,C1-O2-C3-C4 51°; C8 on C9 axial; C3 on C9 equatorial; C15 on C14 equatorial,0.2
3,C1-O2-C3-C4 -39°; C8 on C9 axial; C3 on C9 equatorial; C15 on C14 equatorial,9.3
4,C1-O2-C3-C4 154°; C8 on C9 axial; C3 on C9 equatorial; C15 on C14 equatorial,13.5
5,C1-O2-C3-C4 50°,15.2

### CO[C@@]12CCCCC[C@]13CCSC[C@@H]3CC2

conformer,shape,ΔE (kJ/mol)
1,C1-O2-C3-C4 46°; C8 on C9 axial; C3 on C9 equatorial; C15 on C14 axial,0.0
2,C1-O2-C3-C4 71°,13.0
3,C1-O2-C3-C4 63°,21.8
4,C1-O2-C3-C4 -31°; C8 on C9 axial; C3 on C9 equatorial; C15 on C14 axial,30.1

### CO[C@@]12CCCCC[C@]13CCSC[C@H]3CC2

conformer,shape,ΔE (kJ/mol)
1,C1-O2-C3-C4 50°; C8 on C9 axial; C3 on C9 equatorial; C15 on C14 equatorial,0.0
2,C1-O2-C3-C4 71°; C8 on C9 axial; C3 on C9 equatorial; C15 on C14 equatorial,2.7
3,C1-O2-C3-C4 68°; C8 on C9 axial; C3 on C9 equatorial; C15 on C14 equatorial,5.7
4,C1-O2-C3-C4 51°,12.3

### CO[C@@]12CCCCC[C@@H]1CCC2

conformer,shape,ΔE (kJ/mol)
1,C1-O2-C3-C4 52°,0.0
2,C1-O2-C3-C4 167°,6.7
3,C1-O2-C3-C4 -55°,11.2
4,C1-O2-C3-C4 168°,12.7